Enthalpies of isomers (computed, gas phase, 298.15 K, machine-learned potential, ±0.9 kJ/mol):

C11H13N3O2:

isomer	enthalpy above the lowest of these (kJ/mol)
NC[C@H]1C(=O)NC(=O)[C@@H]1c1ccc(N)cc1	0
NC[C@H]1C(=O)NC(=O)[C@H]1c1ccc(N)cc1	9

C9H13NO3:

isomer	enthalpy above the lowest of these (kJ/mol)
C=C(C)/C(O)=C/C(=O)CNC(C)=O	0
C=C(C)/C(O)=C\C(=O)CNC(C)=O	54

C7H15NOS:

isomer	enthalpy above the lowest of these (kJ/mol)
CCO[C@H]1S[C@@H](NC)[C@@H]1C	0
CCO[C@H]1S[C@H](NC)[C@H]1C	2
CCO[C@H]1S[C@H](NC)[C@@H]1C	6
CCO[C@H]1S[C@@H](NC)[C@H]1C	10

C9H19NOS:

isomer	enthalpy above the lowest of these (kJ/mol)
CC(C)[C@H]1CNCSC[C@H]1CO	0
CC(C)[C@H]1CNCSC[C@@H]1CO	5

C11H14S:

isomer	enthalpy above the lowest of these (kJ/mol)
CSC/C=C/Cc1ccccc1	0
CSC/C=C\Cc1ccccc1	7

C5H6F2:

isomer	enthalpy above the lowest of these (kJ/mol)
C=C=CCC(F)F	0
CC=C=CC(F)F	1